Computed conformers (gas phase, atoms numbered as in the SMILES, hydrogens last, ±0.004 eV):

**CCC1(C(N)=O)CC1**

conformer: shape | relative energy (eV)
1: C1-C2-C3-C4 -70°; C2-C3-C4-N5 -10°; C3-C4-N5-H14 -9° | 0.000
2: C1-C2-C3-C4 -177°; C2-C3-C4-N5 -3°; C3-C4-N5-H14 179° | 0.046
3: C1-C2-C3-C4 70°; C2-C3-C4-N5 -173°; C3-C4-N5-H14 174° | 0.057
4: C1-C2-C3-C4 172°; C2-C3-C4-N5 -176°; C3-C4-N5-H14 -16° | 0.132

**CC[C@@]1(C(N)=O)CC[C@@H]1[C@H](O)C(N)=O**

1: C1-C2-C3-C4 59°; C2-C3-C4-N5 84°; C3-C4-N5-H20 9°; C8-C9-C10-O11 179°; C9-C10-O11-H28 61°; hydrogen bond O11-H···O6 1.76 Å | 0.000
2: C1-C2-C3-C4 -61°; C2-C3-C4-N5 -31°; C3-C4-N5-H20 -20°; C8-C9-C10-O11 -44°; C9-C10-O11-H28 -56°; hydrogen bond O11-H···O6 1.87 Å | 0.008
3: C1-C2-C3-C4 -60°; C2-C3-C4-N5 -53°; C3-C4-N5-H20 -22°; C8-C9-C10-O11 -168°; C9-C10-O11-H28 -117°; hydrogen bond N5-H···O11 2.06 Å; hydrogen bond O11-H···O14 1.93 Å | 0.012
4: C1-C2-C3-C4 67°; C2-C3-C4-N5 14°; C3-C4-N5-H20 -12°; C8-C9-C10-O11 -42°; C9-C10-O11-H28 -64°; hydrogen bond O11-H···O6 1.77 Å | 0.041
5: C1-C2-C3-C4 -178°; C2-C3-C4-N5 96°; C3-C4-N5-H20 -176°; C8-C9-C10-O11 178°; C9-C10-O11-H28 60°; hydrogen bond O11-H···O6 1.78 Å | 0.057